Computed bonds broken and formed (isolated molecules, 298.15 K, bond dissociation enthalpies in kJ/mol, ±2 kJ/mol)

CN(C=O)C1CC1 + chlorine, ClCl -> CN(C=O)C1(Cl)CC1 + hydrogen chloride, Cl; broken C-H in CN(C=O)C1CC1 421, Cl-Cl in chlorine, ClCl 242; formed C-Cl in CN(C=O)C1(Cl)CC1 360, H-Cl in hydrogen chloride, Cl 431; ΔH 663 - 791 = -128 kJ/mol